Computed reaction enthalpies from bond strengths (gas phase, 298.15 K, bond dissociation enthalpies in kcal/mol, ±0.6 kcal/mol)

O=C(NC([N+](=O)[O-])C(F)(F)F)c1ccccc1 + Cl → O=[N+]([O-])C(Cl)C(F)(F)F + NC(=O)c1ccccc1; broken C-N in O=C(NC([N+](=O)[O-])C(F)(F)F)c1ccccc1 97.9, Cl-H in Cl 103.0; formed C-Cl in O=[N+]([O-])C(Cl)C(F)(F)F 78.2, N-H in NC(=O)c1ccccc1 110.4; ΔH 200.9 - 188.6 = 12.3 kcal/mol

O=C(NCCO)c1ccccc1 + C → CC(CO)NC(=O)c1ccccc1 + [H][H]; broken C-H in O=C(NCCO)c1ccccc1 93.1, C-H in C 104.7; formed C-C in CC(CO)NC(=O)c1ccccc1 83.6, H-H in [H][H] 104.1; ΔH 197.8 - 187.7 = 10.1 kcal/mol

O=C(NCCc1ccccc1)c1ccccc1 + CCl → CCc1ccccc1 + O=C(NCCl)c1ccccc1; broken C-C in O=C(NCCc1ccccc1)c1ccccc1 72.7, C-Cl in CCl 83.6; formed C-C in CCc1ccccc1 77.5, C-Cl in O=C(NCCl)c1ccccc1 77.6; ΔH 156.3 - 155.1 = 1.2 kcal/mol

O=C(NCCl)c1ccccc1 + [H][H] → Cl + CNC(=O)c1ccccc1; broken Cl-C in O=C(NCCl)c1ccccc1 77.6, H-H in [H][H] 104.1; formed Cl-H in Cl 103.0, C-H in CNC(=O)c1ccccc1 93.3; ΔH 181.7 - 196.3 = -14.6 kcal/mol